# Calculated bonds broken and formed (isolated molecules, 298.15 K, bond dissociation enthalpies in kcal/mol, ±0.5 kcal/mol)

CC(=O)OOCP(C)C + O (water) → CC(=O)OO (peracetic acid) + CP(C)CO; broken O-O in CC(=O)OOCP(C)C 29.7, O-H in O (water) 118.6; formed O-O in CC(=O)OO (peracetic acid) 45.8, O-H in CP(C)CO 96.9; ΔH 148.3 - 142.7 = 5.6 kcal/mol

CC(=O)OOCc1ccc(F)cc1 + C (methane) → COOC(C)=O + Cc1ccc(F)cc1; broken O-C in CC(=O)OOCc1ccc(F)cc1 63.8, C-H in C (methane) 104.7; formed O-C in COOC(C)=O 73.9, C-H in Cc1ccc(F)cc1 89.6; ΔH 168.5 - 163.5 = 5.0 kcal/mol

CC(=O)OOCc1cccs1 + OO (hydrogen peroxide) → OOCc1cccs1 + CC(=O)OO (peracetic acid); broken O-O in CC(=O)OOCc1cccs1 37.5, O-O in OO (hydrogen peroxide) 50.1; formed O-O in OOCc1cccs1 45.8, O-O in CC(=O)OO (peracetic acid) 45.8; ΔH 87.6 - 91.6 = -4.0 kcal/mol

CCCOOC(C)=O + ClCl (chlorine) → Cl (hydrogen chloride) + CC(=O)OOCCCCl; broken H-C in CCCOOC(C)=O 101.5, Cl-Cl in ClCl (chlorine) 57.8; formed H-Cl in Cl (hydrogen chloride) 103.0, C-Cl in CC(=O)OOCCCCl 86.0; ΔH 159.3 - 189.0 = -29.7 kcal/mol

COC(=O)COOC(C)=O + C (methane) → CC (ethane) + CC(=O)OOCC(=O)O; broken C-O in COC(=O)COOC(C)=O 89.8, C-H in C (methane) 104.7; formed C-C in CC (ethane) 90.0, O-H in CC(=O)OOCC(=O)O 112.6; ΔH 194.5 - 202.6 = -8.1 kcal/mol

COCCOOC(C)=O + CCl (chloromethane) → COCCOOC + CC(=O)Cl (acetyl chloride); broken O-C in COCCOOC(C)=O 78.8, C-Cl in CCl (chloromethane) 83.6; formed O-C in COCCOOC 66.8, C-Cl in CC(=O)Cl (acetyl chloride) 84.2; ΔH 162.4 - 151.0 = 11.4 kcal/mol